Geometry and vibrations, calculated (isolated molecules, Å, at the energy minimum):

COC(=O)c1c[nH]c(C(C)=O)n1, C7H8N2O3

20
COC(=O)c1c[nH]c(C(C)=O)n1 C7H8N2O3
C -0.9486 -0.6197 1.7562
C 0.7487 1.0065 -2.6070
H -3.0008 0.4126 -0.0776
H -0.2061 -0.7930 4.2566
C 0.2003 -1.5213 3.5599
C -1.9557 0.3840 -0.3234
H 2.3970 -0.3041 -2.3127
C -0.0990 0.6292 -1.4619
N -1.4482 0.8180 -1.5033
H -1.9367 1.2109 -2.2901
O 0.2235 1.4949 -3.5903
N 0.2857 0.0990 -0.3214
O 0.2433 -0.9745 2.2378
H 2.6060 1.2796 -1.6053
H -0.4177 -2.4151 3.5792
C 2.2189 0.7574 -2.4788
H 2.7195 1.0925 -3.3810
O -1.9901 -0.7394 2.3580
C -0.8681 -0.0588 0.3984
H 1.2282 -1.7587 3.8068

Frequencies (harmonic, cm-1): 48, 65, 87, 95, 121, 151, 170, 197, 274, 323, 326, 410, 457, 551, 585, 630, 649, 682, 726, 786, 821, 850, 957, 976, 999, 1039, 1048, 1105, 1148, 1186, 1200, 1235, 1307, 1350, 1394, 1431, 1465, 1468, 1474, 1478, 1497, 1508, 1550, 1586, 1741, 1773, 3058, 3066, 3130, 3147, 3174, 3182, 3291, 3646
Zero-point energy: 398 kJ/mol
Entropy at 298.15 K (vibrations below 60 cm^-1 counted as 60): 453.1 J/(mol K)
Rotational constants (GHz): 2.293, 0.494, 0.409

CC(C)(C)c1ccncc1[N+](=O)[O-], C9H12N2O2

25
CC(C)(C)c1ccncc1[N+](=O)[O-] C9H12N2O2
H -1.4661 0.5924 1.9732
C 1.6073 0.0769 0.0054
H -0.0245 -2.4095 0.2158
H -2.1507 -1.0268 1.8012
C 0.1342 1.7843 -0.5824
H -0.8454 2.2023 -0.7478
C -0.9501 -0.4144 0.1197
C -1.2625 -0.4196 1.6221
O 1.7189 -1.5423 1.6412
C -2.1739 0.1408 -0.6162
H 3.6814 0.5593 -0.1899
N 2.5033 2.1755 -0.7049
H -1.6842 -2.3817 -0.3301
H -0.4043 -1.8552 -1.4219
H -0.4382 -0.8286 2.1997
C 0.2733 0.4651 -0.1405
C 1.2399 2.5841 -0.8348
N 2.0189 -1.2418 0.4942
H -2.4828 1.1113 -0.2309
H -1.9938 0.2297 -1.6878
O 2.6738 -1.9356 -0.2681
H 1.1013 3.6032 -1.1708
C 2.6675 0.9231 -0.2953
C -0.7357 -1.8483 -0.3833
H -3.0076 -0.5442 -0.4679

Frequencies (harmonic, cm-1): 60, 72, 100, 155, 176, 217, 253, 265, 281, 315, 324, 365, 371, 383, 418, 484, 548, 569, 613, 695, 738, 751, 787, 852, 853, 878, 947, 951, 959, 968, 1002, 1047, 1059, 1089, 1123, 1178, 1212, 1235, 1245, 1271, 1297, 1326, 1402, 1407, 1409, 1435, 1440, 1486, 1496, 1498, 1513, 1520, 1529, 1540, 1584, 1593, 1641, 3035, 3038, 3046, 3106, 3113, 3118, 3121, 3152, 3154, 3182, 3186, 3235
Zero-point energy: 535 kJ/mol
Entropy at 298.15 K (vibrations below 60 cm^-1 counted as 60): 451.6 J/(mol K)
Rotational constants (GHz): 0.990, 0.869, 0.549

NC(=O)[C@]1(OC(=O)c2cocn2)CCCC[C@H](/C=N\O)C1, C13H17N3O5

38
NC(=O)[C@]1(OC(=O)c2cocn2)CCCC[C@H](/C=N\O)C1 C13H17N3O5
H 1.3371 1.4040 0.0875
N 0.3632 -3.6622 0.6248
H -0.9432 -1.5330 -0.5714
O 0.5225 0.3365 1.9336
O -0.2167 -2.7274 1.5038
H 0.4544 2.4356 -1.0243
O -1.0748 0.7119 -3.1040
C -1.6258 1.0350 2.6086
N -2.4468 1.5831 -1.5314
C -0.5979 0.6494 1.6222
C 2.3964 -1.3688 -1.4235
H -0.7344 0.6501 4.6224
H -2.6893 1.6481 -0.5590
H 1.4859 -3.7652 -0.9942
C -0.0957 -1.0131 -1.0193
O -1.1126 0.7175 0.3960
H -0.6508 -3.2997 2.1400
C 1.8756 1.1015 -1.9645
H -0.1330 -1.2002 -2.0933
C -3.4334 1.7508 3.4259
H 3.3098 0.3661 -0.5520
H 2.4077 2.0255 -2.1958
H 2.1052 -1.7182 -2.4199
O -2.6692 1.4268 4.4964
C -0.3622 0.4806 -0.8286
C -1.3426 0.9203 -1.9342
C 1.0309 -3.0759 -0.2911
N -2.8811 1.5430 2.2821
C 1.2193 -1.5960 -0.4731
C 0.8450 1.4257 -0.8828
H 1.4278 -1.1648 0.5067
H 3.7393 0.0759 -2.2240
H -4.4115 2.1455 3.6322
H -3.0953 1.8672 -2.2421
H 1.3758 0.7926 -2.8835
H 3.2273 -2.0027 -1.1030
C -1.5101 0.9708 3.9546
C 2.9034 0.0636 -1.5217

Frequencies (harmonic, cm-1): 19, 34, 55, 58, 65, 80, 88, 122, 138, 160, 185, 213, 225, 256, 270, 289, 301, 327, 352, 358, 387, 393, 412, 441, 451, 489, 499, 561, 594, 614, 618, 647, 660, 704, 748, 772, 773, 799, 818, 831, 847, 869, 873, 884, 898, 923, 927, 928, 968, 988, 1003, 1049, 1062, 1089, 1092, 1101, 1116, 1126, 1144, 1164, 1197, 1204, 1215, 1248, 1255, 1270, 1298, 1313, 1329, 1332, 1347, 1349, 1363, 1375, 1384, 1387, 1401, 1406, 1421, 1422, 1478, 1491, 1495, 1507, 1510, 1557, 1612, 1627, 1703, 1756, 1787, 3008, 3018, 3041, 3050, 3054, 3055, 3069, 3088, 3094, 3107, 3118, 3159, 3288, 3310, 3588, 3730, 3842
Zero-point energy: 805 kJ/mol
Entropy at 298.15 K (vibrations below 60 cm^-1 counted as 60): 601.9 J/(mol K)
Rotational constants (GHz): 0.434, 0.233, 0.188

NC(=O)[C@]1(OC(=O)c2cocn2)CCCC[C@@H](/C=N/O)C1, C13H17N3O5

38
NC(=O)[C@]1(OC(=O)c2cocn2)CCCC[C@@H](/C=N/O)C1 C13H17N3O5
H -1.8374 1.9846 -2.3831
H -0.4040 0.9904 -2.2973
H 0.2114 0.6161 2.9790
N 0.3339 -3.6107 -0.2517
C 3.8844 2.6212 2.6611
H 1.3481 -5.1590 -0.0295
C -1.6072 -1.4606 -2.1051
C -1.4162 1.0965 -1.9079
C 3.8119 2.6908 0.5218
H -2.4180 1.3527 -0.0435
C -0.8276 -3.2389 -0.6120
O -2.5384 -0.2290 1.6866
H -1.0188 2.3905 -0.2323
N -0.7049 0.2085 2.9342
O 4.5934 3.0266 1.5798
H -2.5410 -0.0154 -3.3544
H -3.2107 -0.0777 -1.7365
C -1.3909 1.3805 -0.4084
N 2.7516 2.0730 2.3924
C -0.5724 0.4414 0.4912
H -2.1139 -1.6879 -0.0343
H 0.4348 -1.4188 0.6665
H 0.6010 -0.6737 -0.9095
H -1.5589 -3.9819 -0.9260
H -1.2172 0.0078 3.7729
O 1.5490 1.5968 -1.0028
C -1.2213 -1.7929 -0.6584
H 4.3308 2.7929 3.6235
H -0.7046 -1.5160 -2.7215
C 1.5677 1.5797 0.2025
C -1.3759 0.1287 1.7670
O 0.4477 -5.0109 -0.3249
O 0.6210 1.1028 1.0062
H 4.1741 2.9150 -0.4627
C -2.2735 -0.1053 -2.2997
C 2.6878 2.1104 1.0018
H -2.2833 -2.2376 -2.4709
C -0.1122 -0.8905 -0.1143

Frequencies (harmonic, cm-1): 26, 37, 49, 61, 64, 79, 86, 126, 139, 169, 185, 211, 224, 250, 263, 274, 309, 314, 341, 371, 373, 386, 392, 426, 451, 462, 486, 498, 568, 610, 617, 635, 661, 676, 735, 776, 785, 805, 819, 833, 852, 869, 874, 899, 921, 927, 948, 962, 975, 984, 1007, 1036, 1062, 1072, 1091, 1111, 1121, 1129, 1144, 1162, 1198, 1203, 1215, 1252, 1252, 1267, 1286, 1307, 1319, 1322, 1346, 1349, 1367, 1383, 1386, 1401, 1402, 1421, 1430, 1437, 1480, 1489, 1495, 1498, 1513, 1558, 1614, 1626, 1703, 1753, 1783, 3014, 3021, 3040, 3042, 3053, 3062, 3065, 3072, 3096, 3107, 3108, 3114, 3288, 3310, 3592, 3733, 3847
Zero-point energy: 803 kJ/mol
Entropy at 298.15 K (vibrations below 60 cm^-1 counted as 60): 605.8 J/(mol K)
Rotational constants (GHz): 0.438, 0.185, 0.173

FC/N=C/C=C/S, C4H6FNS

13
FC/N=C/C=C/S C4H6FNS
H 0.8163 0.6657 -0.7834
S -3.3960 1.6706 -0.0765
C -1.7290 1.2382 -0.3262
H -3.6891 0.6737 0.7666
H 2.9170 -1.1641 1.0148
H -1.2235 1.9119 -1.0080
C 0.3329 -0.0261 -0.0933
H 2.4359 -2.1927 -0.3611
F 2.8579 -0.2809 -0.7813
N 0.9580 -1.0084 0.4273
C -1.0646 0.2080 0.2173
C 2.3253 -1.2136 0.1023
H -1.5413 -0.4823 0.9014

Frequencies (harmonic, cm-1): 93, 105, 130, 228, 257, 305, 344, 396, 445, 676, 808, 816, 961, 962, 987, 1017, 1071, 1110, 1193, 1263, 1290, 1310, 1387, 1419, 1505, 1640, 1699, 2703, 3068, 3093, 3121, 3170, 3181
Zero-point energy: 250 kJ/mol
Entropy at 298.15 K (vibrations below 60 cm^-1 counted as 60): 369.3 J/(mol K)
Rotational constants (GHz): 11.075, 0.642, 0.609

FC/N=C/C=C\S, C4H6FNS

13
FC/N=C/C=C\S C4H6FNS
N -0.7973 0.0823 -0.1363
H -2.4766 -0.1871 -1.2883
H -0.0430 -1.7915 0.2464
C 0.1579 -0.7280 0.1341
S 1.2712 2.4146 -0.1530
C -2.1197 -0.4246 -0.2873
C 2.0615 0.9193 0.2068
H 0.0432 1.8721 -0.2693
H 3.1245 1.0434 0.3650
F -2.2288 -1.7979 -0.1282
H -2.7631 0.0384 0.4594
C 1.5401 -0.3213 0.3073
H 2.2302 -1.1197 0.5433

Frequencies (harmonic, cm-1): 62, 141, 201, 226, 230, 351, 440, 522, 614, 719, 722, 799, 965, 968, 989, 1006, 1060, 1114, 1119, 1248, 1292, 1397, 1412, 1442, 1508, 1606, 1685, 2572, 3066, 3112, 3119, 3175, 3194
Zero-point energy: 252 kJ/mol
Entropy at 298.15 K (vibrations below 60 cm^-1 counted as 60): 362.0 J/(mol K)
Rotational constants (GHz): 5.224, 1.024, 0.861